# Conformers, calculated (isolated molecules, atoms numbered as in the SMILES, hydrogens last, machine-learned potential, ±0.004 eV)

## CS[C@@H](F)CS

conformer: shape | ΔE (eV)
1: C1-S2-C3-F4 66°; S2-C3-C5-S6 176°; C3-C5-S6-H13 61° | 0.000
2: C1-S2-C3-F4 -66°; S2-C3-C5-S6 66°; C3-C5-S6-H13 -56° | 0.014
3: C1-S2-C3-F4 -65°; S2-C3-C5-S6 172°; C3-C5-S6-H13 61° | 0.029
4: C1-S2-C3-F4 63°; S2-C3-C5-S6 174°; C3-C5-S6-H13 -79° | 0.066
5: C1-S2-C3-F4 69°; S2-C3-C5-S6 74°; C3-C5-S6-H13 74° | 0.073

## C1CN[C@@H]2[C@@H](C1)[C@@H]1CCCN[C@@H]12

1: C12 on C4 equatorial; C7 on C5 equatorial; C5 on C7 axial; C4 on C12 axial | 0.000
2: differs in other angles | 0.121
3: differs in other angles | 0.246
4: differs in other angles | 0.319

## C1CN[C@@H]2[C@@H](C1)[C@@H]1CCCN[C@H]12

1: C12 on C4 equatorial; C7 on C5 equatorial; C5 on C7 equatorial; C4 on C12 equatorial | 0.000
2: differs in other angles | 0.091
3: differs in other angles | 0.135
4: differs in other angles | 0.205

## C1CN[C@@H]2[C@H](C1)[C@@H]1CCCN[C@@H]12

1: hydrogen bond N11-H···N3 2.25 Å | 0.000
2: hydrogen bond N11-H···N3 2.30 Å | 0.029
3: differs in other angles | 0.085
4: differs in other angles | 0.115

## C=Cc1ccccn1

1: C1-C2-C3-C4 -179° | 0.000
2: C1-C2-C3-C4 1° | 0.029

## ClCc1cc(C2CCC2)on1

1: Cl1-C2-C3-C4 58°; C4-C5-C6-C7 -53° | 0.000
2: Cl1-C2-C3-C4 56°; C4-C5-C6-C7 -130° | 0.011
3: Cl1-C2-C3-C4 53°; C4-C5-C6-C7 98° | 0.013
4: Cl1-C2-C3-C4 58°; C4-C5-C6-C7 -165° | 0.032